**Computed acidities of C#CCC(=O)OCC(=O)O (gas phase, 298.15 K, ±2 kJ/mol)**

ion formed: atom | deprotonation enthalpy (kJ/mol)
C#CCC(=O)OCC(=O)[O-]: O | 1395.1
C#C[CH-]C(=O)OCC(=O)O: C | 1416.1
[C-]#CCC(=O)OCC(=O)O: C | 1503.8
C#CCC(=O)O[CH-]C(=O)O: C | 1507.3